Conformers (computed, isolated molecules, atoms numbered as in the SMILES, hydrogens last, from a machine-learned potential, ±0.4 kJ/mol)

C[P@@](CN(N)CCO)c1cccc(C(F)F)c1

conformer  shape                                                                                       energy above the lowest (kJ/mol)
1          C1-P2-C3-N4 166°; P2-C3-N4-N5 71°; C3-N4-N5-H23 -74°; C3-N4-C6-C7 78°; N4-C6-C7-O8 54°      0.00
2          C1-P2-C3-N4 -78°; P2-C3-N4-N5 -71°; C3-N4-N5-H23 -44°; C3-N4-C6-C7 -173°; N4-C6-C7-O8 -74°  0.06
3          C1-P2-C3-N4 56°; P2-C3-N4-N5 -140°; C3-N4-N5-H23 -43°; C3-N4-C6-C7 -167°; N4-C6-C7-O8 -73°  4.18
4          C1-P2-C3-N4 -80°; P2-C3-N4-N5 -72°; C3-N4-N5-H23 -44°; C3-N4-C6-C7 -166°; N4-C6-C7-O8 58°   4.37
5          C1-P2-C3-N4 167°; P2-C3-N4-N5 77°; C3-N4-N5-H23 -55°; C3-N4-C6-C7 80°; N4-C6-C7-O8 54°      7.56

C#CC(=O)/C=C/[C@@H](O)CO

conformer  shape                                                                                                                          energy above the lowest (kJ/mol)
1          C2-C3-C5-C6 -1°; C5-C6-C7-O8 -3°; C6-C7-O8-H15 169°; C6-C7-C9-O10 179°; C7-C9-O10-H18 167°; hydrogen bond O8-H···O10 2.24 Å    0.00
2          C2-C3-C5-C6 0°; C5-C6-C7-O8 -6°; C6-C7-O8-H15 87°; C6-C7-C9-O10 -71°; C7-C9-O10-H18 69°; hydrogen bond O8-H···O10 2.22 Å       0.46
3          C2-C3-C5-C6 -1°; C5-C6-C7-O8 127°; C6-C7-O8-H15 -68°; C6-C7-C9-O10 -179°; C7-C9-O10-H18 52°                                    1.91
4          C2-C3-C5-C6 0°; C5-C6-C7-O8 117°; C6-C7-O8-H15 -51°; C6-C7-C9-O10 -61°; C7-C9-O10-H18 -56°                                     2.38
5          C2-C3-C5-C6 -178°; C5-C6-C7-O8 -1°; C6-C7-O8-H15 170°; C6-C7-C9-O10 179°; C7-C9-O10-H18 168°; hydrogen bond O8-H···O10 2.24 Å  3.65

C#CC(=O)/C=C\[C@@H](O)CO

conformer  shape                                                                                                                                                        energy above the lowest (kJ/mol)
1          C2-C3-C5-C6 162°; C5-C6-C7-O8 72°; C6-C7-O8-H15 -69°; C6-C7-C9-O10 -61°; C7-C9-O10-H18 -53°; hydrogen bond O8-H···O4 1.97 Å                                  0.00
2          C2-C3-C5-C6 163°; C5-C6-C7-O8 70°; C6-C7-O8-H15 -73°; C6-C7-C9-O10 180°; C7-C9-O10-H18 48°; hydrogen bond O8-H···O4 1.97 Å; hydrogen bond O10-H···O8 2.26 Å  1.89
3          C2-C3-C5-C6 177°; C5-C6-C7-O8 -38°; C6-C7-O8-H15 54°; C6-C7-C9-O10 176°; C7-C9-O10-H18 44°; hydrogen bond O8-H···O4 1.78 Å; hydrogen bond O10-H···O8 2.26 Å  5.61
4          C2-C3-C5-C6 -166°; C5-C6-C7-O8 156°; C6-C7-O8-H15 167°; C6-C7-C9-O10 -174°; C7-C9-O10-H18 173°; hydrogen bond O8-H···O10 2.19 Å                              7.66
5          C2-C3-C5-C6 -167°; C5-C6-C7-O8 152°; C6-C7-O8-H15 82°; C6-C7-C9-O10 -65°; C7-C9-O10-H18 -172°; hydrogen bond O8-H···O10 2.19 Å                               9.51

O=C(/C=C/[C@@H](O)S)C(F)F

conformer  shape                                                                                       energy above the lowest (kJ/mol)
1          O1-C2-C3-C4 0°; C3-C4-C5-O6 -7°; C4-C5-O6-H14 168°; C4-C5-S7-H15 -55°; O1-C2-C8-F9 -124°    0.00
2          O1-C2-C3-C4 179°; C3-C4-C5-O6 -2°; C4-C5-O6-H14 78°; C4-C5-S7-H15 168°; O1-C2-C8-F9 -120°   5.19
3          O1-C2-C3-C4 178°; C3-C4-C5-O6 129°; C4-C5-O6-H14 167°; C4-C5-S7-H15 -56°; O1-C2-C8-F9 121°  7.31
4          O1-C2-C3-C4 -180°; C3-C4-C5-O6 123°; C4-C5-O6-H14 73°; C4-C5-S7-H15 177°; O1-C2-C8-F9 120°  10.95